## Binding of pairs of molecules (computed, isolated molecules, best geometry found, against the relaxed molecules far apart, from a machine-learned potential, ±0.4 kJ/mol)

{"pair": "O (water) with Nc1ccccc1 (aniline)", "binding_energy_kj_per_mol": 24, "closest_contact": "H···N 2.02 Å"}
{"pair": "COCSCCl with CS (methanethiol)", "binding_energy_kj_per_mol": 11, "closest_contact": "O···H 2.43 Å"}